Computed bonds broken and formed (isolated molecules, 298.15 K, bond dissociation enthalpies in kJ/mol, machine-learned potential, ±2 kJ/mol):

COc1ccnc(CO)c1 + Cl → COc1ccnc(CO)c1Cl + [H][H]; broken C-H in COc1ccnc(CO)c1 474.3, Cl-H in Cl 431.1; formed C-Cl in COc1ccnc(CO)c1Cl 398.4, H-H in [H][H] 435.4; ΔH 905.4 - 833.8 = 71.6 kJ/mol

COc1ccnc(OC(C)=O)c1 + CCl → COC + CC(=O)Oc1cc(Cl)ccn1; broken O-C in COc1ccnc(OC(C)=O)c1 434.6, C-Cl in CCl 349.7; formed O-C in COC 349.5, C-Cl in CC(=O)Oc1cc(Cl)ccn1 402.2; ΔH 784.3 - 751.7 = 32.6 kJ/mol

CS(=O)(=O)c1cc(C(F)(F)F)ccn1 + N → CS(=O)(=O)c1cc(N)ccn1 + FC(F)F; broken C-C in CS(=O)(=O)c1cc(C(F)(F)F)ccn1 449.0, N-H in N 448.6; formed C-N in CS(=O)(=O)c1cc(N)ccn1 451.1, C-H in FC(F)F 446.1; ΔH 897.6 - 897.2 = 0.4 kJ/mol